Computed reaction enthalpies from bond strengths (gas phase, 298.15 K, bond dissociation enthalpies in kJ/mol, machine-learned potential, ±2 kJ/mol):

CC(C)c1nc(S)cs1 + OO -> CC(O)c1nc(S)cs1 + CO; broken C-C in CC(C)c1nc(S)cs1 312, O-O in OO 210; formed C-O in CC(O)c1nc(S)cs1 338, C-O in CO 384; ΔH 522 - 722 = -200 kJ/mol